Enthalpies of homolysis (calculated, isolated molecules, 298.15 K, ±0.6 kcal/mol)

CSCC(=O)c1cccc(C=O)c1

bond	radicals formed	enthalpy of homolysis (kcal/mol)
C-H	CSCC(=O)c1[c]c(C=O)ccc1 + [H]	113.7
C-H	CSCC(=O)c1cc[c]c(C=O)c1 + [H]	113.6
C-H	CSCC(=O)c1c[c]cc(C=O)c1 + [H]	113.1
C-H	CSCC(=O)c1[c]ccc(C=O)c1 + [H]	111.8
C-C	CSCC(=O)c1c[c]ccc1 + [CH]=O	98.8
C-C	CSC[C]=O + O=Cc1c[c]ccc1	98.3
C-H	[CH2]SCC(=O)c1cccc(C=O)c1 + [H]	94.6
C-H	CSCC(=O)c1cccc([C]=O)c1 + [H]	91.2
C-H	CS[CH]C(=O)c1cccc(C=O)c1 + [H]	83.7
C-C	[CH2]SC + O=[C]c1cccc(C=O)c1	77.2
C-S	[CH3] + O=Cc1cccc(C(=O)C[S])c1	75.3
C-S	C[S] + [CH2]C(=O)c1cccc(C=O)c1	67.3

CSCC(=O)c1cccc(Cl)c1

bond	radicals formed	enthalpy of homolysis (kcal/mol)
C-H	CSCC(=O)c1cc[c]c(Cl)c1 + [H]	114.6
C-H	CSCC(=O)c1[c]c(Cl)ccc1 + [H]	113.2
C-H	CSCC(=O)c1c[c]cc(Cl)c1 + [H]	112.9
C-H	CSCC(=O)c1[c]ccc(Cl)c1 + [H]	112.3
C-C	CSC[C]=O + Clc1c[c]ccc1	98.0
C-Cl	CSCC(=O)c1c[c]ccc1 + [Cl]	96.5
C-H	[CH2]SCC(=O)c1cccc(Cl)c1 + [H]	94.6
C-H	CS[CH]C(=O)c1cccc(Cl)c1 + [H]	83.8
C-C	[CH2]SC + O=[C]c1cccc(Cl)c1	76.9
C-S	[CH3] + O=C(C[S])c1cccc(Cl)c1	75.4
C-S	C[S] + [CH2]C(=O)c1cccc(Cl)c1	67.5

CSCC(=O)c1cccc(F)c1

bond	radicals formed	enthalpy of homolysis (kcal/mol)
C-F	CSCC(=O)c1c[c]ccc1 + [F]	126.2
C-H	CSCC(=O)c1cc[c]c(F)c1 + [H]	115.4
C-H	CSCC(=O)c1[c]c(F)ccc1 + [H]	114.2
C-H	CSCC(=O)c1c[c]cc(F)c1 + [H]	113.2
C-H	CSCC(=O)c1[c]ccc(F)c1 + [H]	112.5
C-C	CSC[C]=O + Fc1c[c]ccc1	98.2
C-H	[CH2]SCC(=O)c1cccc(F)c1 + [H]	94.6
C-H	CS[CH]C(=O)c1cccc(F)c1 + [H]	83.9
C-C	[CH2]SC + O=[C]c1cccc(F)c1	76.9
C-S	[CH3] + O=C(C[S])c1cccc(F)c1	75.5
C-S	C[S] + [CH2]C(=O)c1cccc(F)c1	67.5

CSCC(=O)c1cccc(NC(C)=O)c1

bond	radicals formed	enthalpy of homolysis (kcal/mol)
C-H	CSCC(=O)c1cc[c]c(NC(C)=O)c1 + [H]	113.3
C-H	CSCC(=O)c1c[c]cc(NC(C)=O)c1 + [H]	112.9
C-H	CSCC(=O)c1[c]ccc(NC(C)=O)c1 + [H]	112.3
C-H	CSCC(=O)c1[c]c(NC(C)=O)ccc1 + [H]	112.3
C-N	CSCC(=O)c1c[c]ccc1 + CC([NH])=O	110.2
C-C	CSC[C]=O + CC(=O)Nc1c[c]ccc1	98.9
N-H	CSCC(=O)c1cccc([N]C(C)=O)c1 + [H]	97.9
C-H	[CH2]C(=O)Nc1cccc(C(=O)CSC)c1 + [H]	97.9
C-H	[CH2]SCC(=O)c1cccc(NC(C)=O)c1 + [H]	94.5
C-C	CSCC(=O)c1cccc(N[C]=O)c1 + [CH3]	88.2
C-N	CSCC(=O)c1cccc([NH])c1 + C[C]=O	84.1
C-H	CS[CH]C(=O)c1cccc(NC(C)=O)c1 + [H]	83.7
C-C	[CH2]SC + CC(=O)Nc1cccc([C]=O)c1	76.9
C-S	[CH3] + CC(=O)Nc1cccc(C(=O)C[S])c1	75.2
C-S	C[S] + [CH2]C(=O)c1cccc(NC(C)=O)c1	67.4